Calculated conformers (gas phase, atoms numbered as in the SMILES, hydrogens last, ±0.4 kJ/mol)

**NC(=O)[C@H]1CCC[C@H]2C[C@@H]3CCCC[C@H]3C[C@@H]2C1**

| conformer | shape | energy above the lowest (kJ/mol) |
| --- | --- | --- |
| 1 | H19-N1-C2-O3 -7°; N1-C2-C4-C5 139° | 0.00 |
| 2 | H19-N1-C2-O3 172°; N1-C2-C4-C5 68° | 1.22 |
| 3 | H19-N1-C2-O3 0°; N1-C2-C4-C5 -162° | 3.32 |
| 4 | H19-N1-C2-O3 178°; N1-C2-C4-C5 34° | 3.80 |
| 5 | H19-N1-C2-O3 4°; N1-C2-C4-C5 -168° | 4.48 |

**NC(=O)[C@H]1CCC[C@H]2C[C@@H]3CCCC[C@@H]3C[C@@H]2C1**

| conformer | shape | energy above the lowest (kJ/mol) |
| --- | --- | --- |
| 1 | H19-N1-C2-O3 -3°; N1-C2-C4-C5 71°; C7 on C8 equatorial; C11 on C10 axial; C14 on C15 equatorial; C18 on C17 equatorial; C9 on C10 equatorial; C16 on C15 axial | 0.00 |
| 2 | H19-N1-C2-O3 -5°; N1-C2-C4-C5 164°; C7 on C8 equatorial; C11 on C10 axial; C14 on C15 equatorial; C18 on C17 equatorial; C9 on C10 equatorial; C16 on C15 axial | 1.11 |
| 3 | H19-N1-C2-O3 -8°; N1-C2-C4-C5 -60°; C7 on C8 equatorial; C11 on C10 axial; C14 on C15 equatorial; C18 on C17 equatorial; C9 on C10 equatorial; C16 on C15 axial | 7.78 |
| 4 | H19-N1-C2-O3 2°; N1-C2-C4-C5 -9°; C7 on C8 equatorial; C11 on C10 axial; C14 on C15 equatorial; C18 on C17 equatorial; C9 on C10 equatorial; C16 on C15 axial | 10.22 |
| 5 | H19-N1-C2-O3 172°; N1-C2-C4-C5 68° | 25.00 |

**C#CC(=O)CC=C**

| conformer | shape | energy above the lowest (kJ/mol) |
| --- | --- | --- |
| 1 | C2-C3-C5-C6 177°; C3-C5-C6-C7 -128° | 0.00 |
| 2 | C2-C3-C5-C6 -59°; C3-C5-C6-C7 -118° | 1.01 |
| 3 | C2-C3-C5-C6 -76°; C3-C5-C6-C7 -16° | 4.69 |

**Cc1nnc([N+](=O)[O-])n1C(N)=O**

| conformer | shape | energy above the lowest (kJ/mol) |
| --- | --- | --- |
| 1 | N4-C5-N6-O7 -130°; C5-N9-C10-N11 -30°; N9-C10-N11-H16 -179°; hydrogen bond N11-H···O7 1.85 Å | 0.00 |
| 2 | N4-C5-N6-O7 170°; C5-N9-C10-N11 -44°; N9-C10-N11-H16 172°; hydrogen bond N11-H···O7 2.07 Å | 4.56 |

**NC(=O)c1cc(CCCC2CC2)cc2cnncc12**

| conformer | shape | energy above the lowest (kJ/mol) |
| --- | --- | --- |
| 1 | H20-N1-C2-O3 162°; N1-C2-C4-C5 -39°; C5-C6-C7-C8 65°; C6-C7-C8-C9 58°; C7-C8-C9-C10 61° | 0.00 |
| 2 | H20-N1-C2-O3 -161°; N1-C2-C4-C5 37°; C5-C6-C7-C8 -99°; C6-C7-C8-C9 63°; C7-C8-C9-C10 180° | 0.46 |
| 3 | H20-N1-C2-O3 162°; N1-C2-C4-C5 -37°; C5-C6-C7-C8 130°; C6-C7-C8-C9 -62°; C7-C8-C9-C10 -59° | 0.62 |
| 4 | H20-N1-C2-O3 8°; N1-C2-C4-C5 -38°; C5-C6-C7-C8 -80°; C6-C7-C8-C9 176°; C7-C8-C9-C10 61° | 0.88 |
| 5 | H20-N1-C2-O3 -8°; N1-C2-C4-C5 -142°; C5-C6-C7-C8 -81°; C6-C7-C8-C9 179°; C7-C8-C9-C10 179° | 1.33 |

**O=C(O)[C@H]1C[C@](Cl)(COc2ccccn2)CC[C@H]1O**

| conformer | shape | energy above the lowest (kJ/mol) |
| --- | --- | --- |
| 1 | O1-C2-O3-H20 1°; O1-C2-C4-C5 -110°; C5-C6-C8-O9 -175°; C6-C8-O9-C10 178°; C8-O9-C10-C11 -180°; C2 on C4 equatorial; Cl7 on C6 equatorial; C8 on C6 axial; O19 on C18 axial; hydrogen bond O19-H···O1 2.04 Å | 0.00 |
| 2 | O1-C2-O3-H20 3°; O1-C2-C4-C5 -132°; C5-C6-C8-O9 54°; C6-C8-O9-C10 -179°; C8-O9-C10-C11 -178°; C2 on C4 axial; Cl7 on C6 axial; C8 on C6 equatorial; O19 on C18 equatorial; hydrogen bond O19-H···O1 2.03 Å | 1.93 |
| 3 | O1-C2-O3-H20 1°; O1-C2-C4-C5 -109°; C5-C6-C8-O9 -64°; C6-C8-O9-C10 -178°; C8-O9-C10-C11 180°; C2 on C4 equatorial; Cl7 on C6 equatorial; C8 on C6 axial; O19 on C18 axial; hydrogen bond O19-H···O1 2.05 Å | 1.98 |
| 4 | O1-C2-O3-H20 -1°; O1-C2-C4-C5 2°; C5-C6-C8-O9 52°; C6-C8-O9-C10 -180°; C8-O9-C10-C11 -176°; C2 on C4 equatorial; Cl7 on C6 equatorial; C8 on C6 axial; O19 on C18 axial | 11.84 |